Conformers (computed, isolated molecules, atoms numbered as in the SMILES, hydrogens last, from a machine-learned potential, ±0.004 eV)

**C=C[C@@]1(O)CCc2c([N+](=O)[O-])csc21**

conformer  shape                                                   relative energy (eV)
1          C1-C2-C3-O4 -5°; C2-C3-O4-H18 -66°; C7-C8-N9-O10 179°   0.000
2          C1-C2-C3-O4 131°; C2-C3-O4-H18 -44°; C7-C8-N9-O10 2°    0.014
3          C1-C2-C3-O4 3°; C2-C3-O4-H18 -178°; C7-C8-N9-O10 -178°  0.017
4          C1-C2-C3-O4 135°; C2-C3-O4-H18 -63°; C7-C8-N9-O10 179°  0.023

**COc1ncnc(COc2nnno2)n1**

conformer  shape                                                                  relative energy (eV)
1          C1-O2-C3-N4 0°; N6-C7-C8-O9 180°; C7-C8-O9-C10 73°; C8-O9-C10-N11 9°   0.000
2          C1-O2-C3-N4 1°; N6-C7-C8-O9 0°; C7-C8-O9-C10 -73°; C8-O9-C10-N11 -9°   0.010
3          C1-O2-C3-N4 -179°; N6-C7-C8-O9 1°; C7-C8-O9-C10 73°; C8-O9-C10-N11 8°  0.021

**NS(=O)(=O)/C(=N/O)c1cc2scnc2c(C=O)c1F**

conformer  shape                                                                                             relative energy (eV)
1          H20-N1-S2-O3 49°; N1-S2-C5-N6 3°; C5-N6-O7-H22 177°; S2-C5-C8-C9 -60°; C14-C15-C16-O17 -177°      0.000
2          H20-N1-S2-O3 8°; N1-S2-C5-N6 119°; C5-N6-O7-H22 178°; S2-C5-C8-C9 -65°; C14-C15-C16-O17 177°      0.057
3          H20-N1-S2-O3 -49°; N1-S2-C5-N6 79°; C5-N6-O7-H22 179°; S2-C5-C8-C9 -115°; C14-C15-C16-O17 -176°   0.075
4          H20-N1-S2-O3 -146°; N1-S2-C5-N6 83°; C5-N6-O7-H22 178°; S2-C5-C8-C9 -120°; C14-C15-C16-O17 -178°  0.129